Conformers, computed (isolated molecules, atoms numbered as in the SMILES, hydrogens last, from a machine-learned potential, ±0.4 kJ/mol)

**COC(=O)[C@@H]1[C@@H](CCCc2ccc3nsnc3c2)CS[C@@H]1C#N**

conformer  shape                                                                                      energy above the lowest (kJ/mol)
1          C1-O2-C3-O4 3°; O2-C3-C5-C6 179°; C5-C6-C7-C8 179°; C6-C7-C8-C9 61°; C7-C8-C9-C10 58°      0.00
2          C1-O2-C3-O4 2°; O2-C3-C5-C6 -179°; C5-C6-C7-C8 176°; C6-C7-C8-C9 60°; C7-C8-C9-C10 175°    2.92
3          C1-O2-C3-O4 -4°; O2-C3-C5-C6 21°; C5-C6-C7-C8 -179°; C6-C7-C8-C9 179°; C7-C8-C9-C10 -178°  5.62
4          C1-O2-C3-O4 3°; O2-C3-C5-C6 176°; C5-C6-C7-C8 48°; C6-C7-C8-C9 175°; C7-C8-C9-C10 -62°     6.79
5          C1-O2-C3-O4 -3°; O2-C3-C5-C6 37°; C5-C6-C7-C8 -67°; C6-C7-C8-C9 -174°; C7-C8-C9-C10 65°    9.28

**COC(=O)[C@@H]1[C@H](CCCc2ccc3nsnc3c2)CS[C@@H]1C#N**

conformer  shape                                                                                     energy above the lowest (kJ/mol)
1          C1-O2-C3-O4 3°; O2-C3-C5-C6 165°; C5-C6-C7-C8 165°; C6-C7-C8-C9 177°; C7-C8-C9-C10 -63°   0.00
2          C1-O2-C3-O4 3°; O2-C3-C5-C6 159°; C5-C6-C7-C8 159°; C6-C7-C8-C9 177°; C7-C8-C9-C10 58°    2.90
3          C1-O2-C3-O4 3°; O2-C3-C5-C6 163°; C5-C6-C7-C8 164°; C6-C7-C8-C9 177°; C7-C8-C9-C10 179°   3.28
4          C1-O2-C3-O4 -6°; O2-C3-C5-C6 71°; C5-C6-C7-C8 60°; C6-C7-C8-C9 59°; C7-C8-C9-C10 57°      5.64
5          C1-O2-C3-O4 5°; O2-C3-C5-C6 -142°; C5-C6-C7-C8 176°; C6-C7-C8-C9 -176°; C7-C8-C9-C10 65°  5.78